**Bond lengths and angles, calculated (gas phase, atoms numbered as in the SMILES, hydrogens last)**

**CN(CC(=O)N[C@@H](Br)C(C)(C)C)c1nnns1**

bond	length (Å)
C1-N2	1.455
N2-C3	1.460
C3-C4	1.522
C4=O5	1.214
C4-N6	1.368
N6-C7	1.416
C7-Br8	2.011
C7-C9	1.530
C9-C10	1.526
C9-C11	1.526
C9-C12	1.533
N2-C13	1.346
C13:N14	1.327
N14:N15	1.349
N15:N16	1.269
N16:S17	1.705
S17:C13	1.713

angle	value (degrees)
C1-N2-C3	117.6
C1-N2-C13	118.9
C3-N2-C13	118.5
N2-C3-C4	109.2
C3-C4-O5	122.3
C3-C4-N6	113.6
O5-C4-N6	124.0
C4-N6-C7	120.2
N6-C7-Br8	108.0
N6-C7-C9	113.6
Br8-C7-C9	111.6
C7-C9-C10	109.8
C7-C9-C11	112.1
C7-C9-C12	106.5

**C/[N+]([O-])=C/C(=O)O**

bond	length (Å)
C1-N2	1.466
N2-O3	1.280
N2=C4	1.306
C4-C5	1.485
C5=O6	1.204
C5-O7	1.325

angle	value (degrees)
C1-N2-O3	114.3
C1-N2-C4	120.8
O3-N2-C4	124.9
N2-C4-C5	123.6
C4-C5-O6	119.5
C4-C5-O7	116.5
O6-C5-O7	124.0

**C/[N+]([O-])=C\C(=O)O**

bond	length (Å)
C1-N2	1.479
N2-O3	1.256
N2=C4	1.319
C4-C5	1.454
C5=O6	1.210
C5-O7	1.350

angle	value (degrees)
C1-N2-O3	115.7
C1-N2-C4	122.5
O3-N2-C4	121.8
N2-C4-C5	123.4
C4-C5-O6	128.0
C4-C5-O7	109.5
O6-C5-O7	122.5